**Reaction enthalpies from bond strengths, calculated (isolated molecules, 298.15 K, bond dissociation enthalpies in kJ/mol, from a machine-learned potential, ±2 kJ/mol)**

CC(=O)CC=NCC(=O)O + hydrogen chloride (Cl) -> O=C(O)CCl + CC(=O)CC=N; broken C-N in CC(=O)CC=NCC(=O)O 294.1, Cl-H in hydrogen chloride (Cl) 431.1; formed C-Cl in O=C(O)CCl 317.5, N-H in CC(=O)CC=N 377.5; ΔH 725.2 - 695.0 = 30.2 kJ/mol